Bond dissociation enthalpies, computed (gas phase, 298.15 K, some bonds left out, ±2 kJ/mol)

CCC1CCCCC1=O:

{"bond": "C-C", "radicals_formed": "[CH3] (methyl radical) + [CH2]C1CCCCC1=O", "bond_dissociation_enthalpy_kj_per_mol": 375.0}
{"bond": "C-C", "radicals_formed": "[CH2]C (ethyl radical) + O=C1[CH]CCCC1", "bond_dissociation_enthalpy_kj_per_mol": 336.1}
{"bond": "C-H", "radicals_formed": "[CH2]CC1CCCCC1=O + [H] (hydrogen atom)", "bond_dissociation_enthalpy_kj_per_mol": 424.6}
{"bond": "C-H", "radicals_formed": "C[CH]C1CCCCC1=O + [H] (hydrogen atom)", "bond_dissociation_enthalpy_kj_per_mol": 413.9}
{"bond": "C-H", "radicals_formed": "CC[C]1CCCCC1=O + [H] (hydrogen atom)", "bond_dissociation_enthalpy_kj_per_mol": 367.9}
{"bond": "C-H", "radicals_formed": "CCC1[CH]CCCC1=O + [H] (hydrogen atom)", "bond_dissociation_enthalpy_kj_per_mol": 413.5}
{"bond": "C-H", "radicals_formed": "CCC1C[CH]CCC1=O + [H] (hydrogen atom)", "bond_dissociation_enthalpy_kj_per_mol": 415.3}
{"bond": "C-H", "radicals_formed": "CCC1CC[CH]CC1=O + [H] (hydrogen atom)", "bond_dissociation_enthalpy_kj_per_mol": 413.1}
{"bond": "C-H", "radicals_formed": "CCC1CCC[CH]C1=O + [H] (hydrogen atom)", "bond_dissociation_enthalpy_kj_per_mol": 385.7}

C=CC=Cc1ccc(C)cc1:

{"bond": "C-C", "radicals_formed": "[CH]=C (vinyl radical) + [CH]=Cc1ccc(C)cc1", "bond_dissociation_enthalpy_kj_per_mol": 488.2}
{"bond": "C-C", "radicals_formed": "[CH]=CC=C + Cc1cc[c]cc1", "bond_dissociation_enthalpy_kj_per_mol": 495.0}
{"bond": "C-C", "radicals_formed": "C=CC=Cc1cc[c]cc1 + [CH3] (methyl radical)", "bond_dissociation_enthalpy_kj_per_mol": 433.3}
{"bond": "C-H", "radicals_formed": "[CH]=CC=Cc1ccc(C)cc1 + [H] (hydrogen atom)", "bond_dissociation_enthalpy_kj_per_mol": 467.9}
{"bond": "C-H", "radicals_formed": "C=[C]C=Cc1ccc(C)cc1 + [H] (hydrogen atom)", "bond_dissociation_enthalpy_kj_per_mol": 405.9}
{"bond": "C-H", "radicals_formed": "C=C[C]=Cc1ccc(C)cc1 + [H] (hydrogen atom)", "bond_dissociation_enthalpy_kj_per_mol": 428.3}
{"bond": "C-H", "radicals_formed": "C=CC=[C]c1ccc(C)cc1 + [H] (hydrogen atom)", "bond_dissociation_enthalpy_kj_per_mol": 441.1}
{"bond": "C-H", "radicals_formed": "C=CC=Cc1[c]cc(C)cc1 + [H] (hydrogen atom)", "bond_dissociation_enthalpy_kj_per_mol": 468.2}
{"bond": "C-H", "radicals_formed": "C=CC=Cc1c[c]c(C)cc1 + [H] (hydrogen atom)", "bond_dissociation_enthalpy_kj_per_mol": 470.4}
{"bond": "C-H", "radicals_formed": "[CH2]c1ccc(C=CC=C)cc1 + [H] (hydrogen atom)", "bond_dissociation_enthalpy_kj_per_mol": 365.7}

c1cc(C[SiH2]C2CCC2)ccn1:

{"bond": "C-C", "radicals_formed": "[c]1ccncc1 + [CH2][SiH2]C1CCC1", "bond_dissociation_enthalpy_kj_per_mol": 429.4}
{"bond": "C-Si", "radicals_formed": "[CH2]c1ccncc1 + [SiH2]C1CCC1", "bond_dissociation_enthalpy_kj_per_mol": 328.1}
{"bond": "C-Si", "radicals_formed": "[SiH2]Cc1ccncc1 + [CH]1CCC1", "bond_dissociation_enthalpy_kj_per_mol": 364.5}
{"bond": "C-H", "radicals_formed": "[c]1cc(C[SiH2]C2CCC2)ccn1 + [H] (hydrogen atom)", "bond_dissociation_enthalpy_kj_per_mol": 447.8}
{"bond": "C-H", "radicals_formed": "[c]1cnccc1C[SiH2]C1CCC1 + [H] (hydrogen atom)", "bond_dissociation_enthalpy_kj_per_mol": 472.9}
{"bond": "C-H", "radicals_formed": "[CH]([SiH2]C1CCC1)c1ccncc1 + [H] (hydrogen atom)", "bond_dissociation_enthalpy_kj_per_mol": 376.9}
{"bond": "Si-H", "radicals_formed": "c1cc(C[SiH]C2CCC2)ccn1 + [H] (hydrogen atom)", "bond_dissociation_enthalpy_kj_per_mol": 386.2}
{"bond": "C-H", "radicals_formed": "c1cc(C[SiH2][C]2CCC2)ccn1 + [H] (hydrogen atom)", "bond_dissociation_enthalpy_kj_per_mol": 395.7}
{"bond": "C-H", "radicals_formed": "[CH]1CCC1[SiH2]Cc1ccncc1 + [H] (hydrogen atom)", "bond_dissociation_enthalpy_kj_per_mol": 409.5}
{"bond": "C-H", "radicals_formed": "[CH]1CC([SiH2]Cc2ccncc2)C1 + [H] (hydrogen atom)", "bond_dissociation_enthalpy_kj_per_mol": 415.5}

C#CCO[SiH2][Si](C)(C)C:

{"bond": "C-C", "radicals_formed": "[C]#C + [CH2]O[SiH2][Si](C)(C)C", "bond_dissociation_enthalpy_kj_per_mol": 499.4}
{"bond": "O-Si", "radicals_formed": "C#CC[O] + C[Si](C)(C)[SiH2]", "bond_dissociation_enthalpy_kj_per_mol": 453.0}
{"bond": "Si-Si", "radicals_formed": "C#CCO[SiH2] + C[Si](C)C", "bond_dissociation_enthalpy_kj_per_mol": 331.3}
{"bond": "C-Si", "radicals_formed": "C#CCO[SiH2][Si](C)C + [CH3] (methyl radical)", "bond_dissociation_enthalpy_kj_per_mol": 365.4}
{"bond": "C-H", "radicals_formed": "[C]#CCO[SiH2][Si](C)(C)C + [H] (hydrogen atom)", "bond_dissociation_enthalpy_kj_per_mol": 557.5}
{"bond": "C-H", "radicals_formed": "C#C[CH]O[SiH2][Si](C)(C)C + [H] (hydrogen atom)", "bond_dissociation_enthalpy_kj_per_mol": 351.3}
{"bond": "Si-H", "radicals_formed": "C#CCO[SiH][Si](C)(C)C + [H] (hydrogen atom)", "bond_dissociation_enthalpy_kj_per_mol": 372.2}
{"bond": "C-H", "radicals_formed": "C#CCO[SiH2][Si]([CH2])(C)C + [H] (hydrogen atom)", "bond_dissociation_enthalpy_kj_per_mol": 418.8}

O=C(S)CCl:

{"bond": "C-S", "radicals_formed": "O=[C]CCl + [SH] (sulfanyl radical)", "bond_dissociation_enthalpy_kj_per_mol": 308.4}
{"bond": "C-C", "radicals_formed": "O=[C]S + [CH2]Cl", "bond_dissociation_enthalpy_kj_per_mol": 319.6}
{"bond": "C-Cl", "radicals_formed": "[CH2]C(=O)S + [Cl] (chlorine atom)", "bond_dissociation_enthalpy_kj_per_mol": 318.5}
{"bond": "S-H", "radicals_formed": "O=C([S])CCl + [H] (hydrogen atom)", "bond_dissociation_enthalpy_kj_per_mol": 367.1}
{"bond": "C-H", "radicals_formed": "O=C(S)[CH]Cl + [H] (hydrogen atom)", "bond_dissociation_enthalpy_kj_per_mol": 378.7}

CC(=N)S(C)=O:

{"bond": "C-C", "radicals_formed": "[CH3] (methyl radical) + CS(=O)[C]=N", "bond_dissociation_enthalpy_kj_per_mol": 388.4}
{"bond": "C-S", "radicals_formed": "C[C]=N + C[S]=O", "bond_dissociation_enthalpy_kj_per_mol": 221.4}
{"bond": "C-S", "radicals_formed": "CC(=N)[S]=O + [CH3] (methyl radical)", "bond_dissociation_enthalpy_kj_per_mol": 222.7}
{"bond": "C-H", "radicals_formed": "[CH2]C(=N)S(C)=O + [H] (hydrogen atom)", "bond_dissociation_enthalpy_kj_per_mol": 389.8}
{"bond": "C-H", "radicals_formed": "[CH2]S(=O)C(C)=N + [H] (hydrogen atom)", "bond_dissociation_enthalpy_kj_per_mol": 420.7}